**Enthalpies of homolysis of C=C(C)CCCCl (calculated, isolated molecules, 298.15 K, ±1.8 kJ/mol)**

bond: radicals formed; enthalpy of homolysis (kJ/mol)
- C-C: [CH2]C(=C)C + [CH2]CCl; 320
- C-Cl: [CH2]CCC(=C)C + chlorine atom ([Cl]); 357
- C-H: C=C(C)[CH]CCCl + hydrogen atom ([H]); 367
- C-H: [CH2]C(=C)CCCCl + hydrogen atom ([H]); 369
- C-C: [CH2]CC(=C)C + [CH2]Cl; 373
- C-H: C=C(C)CC[CH]Cl + hydrogen atom ([H]); 410
- C-H: C=C(C)C[CH]CCl + hydrogen atom ([H]); 410
- C-C: C=[C]C + [CH2]CCCl; 414
- C-C: C=[C]CCCCl + methyl radical ([CH3]); 414
- C-H: [CH]=C(C)CCCCl + hydrogen atom ([H]); 468